Electron affinities of radicals, calculated (gas phase, 298.15 K, ±0.5 kcal/mol):

radical: anion, electron affinity (kcal/mol)
[NH]CC1CCN(C(N)=O)C1: [NH-]CC1CCN(C(N)=O)C1, 28.4
COC(C)=N[CH]C#N: COC(C)=N[CH-]C#N, 34.4
O=C(O)[CH]n1cccc1: O=C(O)[CH-]n1cccc1, 42.1
COC(=O)C(O)C(=O)Cc1ccc([NH])cc1: COC(=O)C(O)C(=O)Cc1ccc([NH-])cc1, 47.9
COC1[CH]C(=O)N(Cl)CC1: COC1[CH-]C(=O)N(Cl)CC1, 51.1
COC(=O)C(O)C(=O)[CH]c1ccc(N)cc1: COC(=O)C(O)C(=O)[CH-]c1ccc(N)cc1, 54.4
COC(=O)[C](O)C(=O)Cc1ccc(N)cc1: COC(=O)[C-](O)C(=O)Cc1ccc(N)cc1, 56.9
[NH]C(=O)N1CCC(CN)C1: [NH-]C(=O)N1CCC(CN)C1, 59.2
[CH2]C(=O)c1cc(C=O)nc(SC)c1: [CH2-]C(=O)c1cc(C=O)nc(SC)c1, 60.4
COC(=O)C([O])C(=O)Cc1ccc(N)cc1: COC(=O)C([O-])C(=O)Cc1ccc(N)cc1, 65.5
C=Cc1csc(C([NH])=O)n1: C=Cc1csc(C([NH-])=O)n1, 77.0
C=CCCC([O])(C#N)c1ccc(F)cc1: C=CCCC([O-])(C#N)c1ccc(F)cc1, 77.5
[C]#Cc1nccc(C(=O)OC)n1: [C-]#Cc1nccc(C(=O)OC)n1, 83.8
[C]#Cc1nc(CCC)ncc1CC: [C-]#Cc1nc(CCC)ncc1CC, 86.6
[O]C(=O)Cn1cccc1: O=C([O-])Cn1cccc1, 88.9